# Effects of one substituent (computed, isolated molecules, 298.15 K, machine-learned potential, ±0.02 eV)

## Bond dissociation enthalpy

substituent	molecule	product	bond dissociation enthalpy (eV)
fluoro	N#Cc1ccc(F)s1	N#Cc1[c]cc(F)s1 + [H]	5.080
benzyl	N#Cc1ccc(Cc2ccccc2)s1	N#Cc1[c]cc(Cc2ccccc2)s1 + [H]	5.063
H	2-cyanothiophene (N#Cc1cccs1)	N#Cc1[c]ccs1 + [H]	5.081
hydroxymethyl	N#Cc1ccc(CO)s1	N#Cc1[c]cc(CO)s1 + [H]	5.073
phenyl	N#Cc1ccc(-c2ccccc2)s1	N#Cc1[c]cc(-c2ccccc2)s1 + [H]	5.071
trifluoromethyl	N#Cc1ccc(C(F)(F)F)s1	N#Cc1[c]cc(C(F)(F)F)s1 + [H]	5.110
acetyl	CC(=O)c1ccc(C#N)s1	CC(=O)c1c[c]c(C#N)s1 + [H]	5.077
dimethylamino	CN(C)c1ccc(C#N)s1	CN(C)c1c[c]c(C#N)s1 + [H]	5.044
mercapto	N#Cc1ccc(S)s1	N#Cc1[c]cc(S)s1 + [H]	5.071
cyclopropyl	N#Cc1ccc(C2CC2)s1	N#Cc1[c]cc(C2CC2)s1 + [H]	5.063
bromo	N#Cc1ccc(Br)s1	N#Cc1[c]cc(Br)s1 + [H]	5.073
methyl	Cc1ccc(C#N)s1	Cc1c[c]c(C#N)s1 + [H]	5.068
ethyl	CCc1ccc(C#N)s1	CCc1c[c]c(C#N)s1 + [H]	5.067
carboxy	N#Cc1ccc(C(=O)O)s1	N#Cc1[c]cc(C(=O)O)s1 + [H]	5.095
acetamido	CC(=O)Nc1ccc(C#N)s1	CC(=O)Nc1c[c]c(C#N)s1 + [H]	5.067

## Proton affinity

substituent	molecule	product	proton affinity (eV)
cyclopropyl	c1ccc(-c2c[nH]c(C3CC3)n2)cc1	c1ccc(-c2c[nH]c(C3CC3)[nH+]2)cc1	10.165
fluoro	Fc1nc(-c2ccccc2)c[nH]1	Fc1[nH]cc(-c2ccccc2)[nH+]1	9.487
bromo	Brc1nc(-c2ccccc2)c[nH]1	Brc1[nH]cc(-c2ccccc2)[nH+]1	9.722
benzyl	c1ccc(Cc2nc(-c3ccccc3)c[nH]2)cc1	c1ccc(Cc2[nH]cc(-c3ccccc3)[nH+]2)cc1	10.242
formyl	O=Cc1nc(-c2ccccc2)c[nH]1	O=Cc1[nH]cc(-c2ccccc2)[nH+]1	9.512
hydroxy	Oc1nc(-c2ccccc2)c[nH]1	Oc1[nH]cc(-c2ccccc2)[nH+]1	9.695
ethyl	CCc1nc(-c2ccccc2)c[nH]1	CCc1[nH]cc(-c2ccccc2)[nH+]1	10.163
vinyl	C=Cc1nc(-c2ccccc2)c[nH]1	C=Cc1[nH]cc(-c2ccccc2)[nH+]1	10.039
methoxy	COc1nc(-c2ccccc2)c[nH]1	COc1[nH]cc(-c2ccccc2)[nH+]1	9.889
hydroxymethyl	OCc1nc(-c2ccccc2)c[nH]1	OCc1[nH]cc(-c2ccccc2)[nH+]1	10.060
acetamido	CC(=O)Nc1nc(-c2ccccc2)c[nH]1	CC(=O)Nc1[nH]cc(-c2ccccc2)[nH+]1	9.931
H	c1ccc(-c2c[nH]cn2)cc1	c1ccc(-c2c[nH]c[nH+]2)cc1	9.909
carbamoyl	NC(=O)c1nc(-c2ccccc2)c[nH]1	NC(=O)c1[nH]cc(-c2ccccc2)[nH+]1	9.521
nitro	O=[N+]([O-])c1nc(-c2ccccc2)c[nH]1	O=[N+]([O-])c1[nH]cc(-c2ccccc2)[nH+]1	9.229
methylthio	CSc1nc(-c2ccccc2)c[nH]1	CSc1[nH]cc(-c2ccccc2)[nH+]1	9.998
methoxycarbonyl	COC(=O)c1nc(-c2ccccc2)c[nH]1	COC(=O)c1[nH]cc(-c2ccccc2)[nH+]1	9.862
chloro	Clc1nc(-c2ccccc2)c[nH]1	Clc1[nH]cc(-c2ccccc2)[nH+]1	9.670
methyl	Cc1nc(-c2ccccc2)c[nH]1	Cc1[nH]cc(-c2ccccc2)[nH+]1	10.100
acetyl	CC(=O)c1nc(-c2ccccc2)c[nH]1	CC(=O)c1[nH]cc(-c2ccccc2)[nH+]1	9.650
mercapto	Sc1nc(-c2ccccc2)c[nH]1	Sc1[nH]cc(-c2ccccc2)[nH+]1	9.907
aminomethyl	NCc1nc(-c2ccccc2)c[nH]1	NCc1[nH]cc(-c2ccccc2)[nH+]1	10.204
amino	Nc1nc(-c2ccccc2)c[nH]1	Nc1[nH]cc(-c2ccccc2)[nH+]1	10.088
phenyl	c1ccc(-c2c[nH]c(-c3ccccc3)n2)cc1	c1ccc(-c2c[nH]c(-c3ccccc3)[nH+]2)cc1	10.176
cyano	N#Cc1nc(-c2ccccc2)c[nH]1	N#Cc1[nH]cc(-c2ccccc2)[nH+]1	9.319
trifluoromethyl	FC(F)(F)c1nc(-c2ccccc2)c[nH]1	FC(F)(F)c1[nH]cc(-c2ccccc2)[nH+]1	9.456
acetoxy	CC(=O)Oc1nc(-c2ccccc2)c[nH]1	CC(=O)Oc1[nH]cc(-c2ccccc2)[nH+]1	9.951
methylsulfonyl	CS(=O)(=O)c1nc(-c2ccccc2)c[nH]1	CS(=O)(=O)c1[nH]cc(-c2ccccc2)[nH+]1	9.544
tert-butyl	CC(C)(C)c1nc(-c2ccccc2)c[nH]1	CC(C)(C)c1[nH]cc(-c2ccccc2)[nH+]1	10.251
ethynyl	C#Cc1nc(-c2ccccc2)c[nH]1	C#Cc1[nH]cc(-c2ccccc2)[nH+]1	9.904
carboxy	O=C(O)c1nc(-c2ccccc2)c[nH]1	O=C(O)c1[nH]cc(-c2ccccc2)[nH+]1	9.638
isopropyl	CC(C)c1nc(-c2ccccc2)c[nH]1	CC(C)c1[nH]cc(-c2ccccc2)[nH+]1	10.215

substituent	molecule	product	proton affinity (eV)
propargyl	C#CCc1cccc(P(C)(C)=O)c1	C#CCc1cccc(P(C)(C)=[OH+])c1	9.743
4-aminophenyl	CP(C)(=O)c1cccc(-c2ccc(N)cc2)c1	CP(C)(=[OH+])c1cccc(-c2ccc(N)cc2)c1	9.846
tert-butyl	CC(C)(C)c1cccc(P(C)(C)=O)c1	CC(C)(C)c1cccc(P(C)(C)=[OH+])c1	9.780
isopropenyl	C=C(C)c1cccc(P(C)(C)=O)c1	C=C(C)c1cccc(P(C)(C)=[OH+])c1	9.727
methoxymethyl	COCc1cccc(P(C)(C)=O)c1	COCc1cccc(P(C)(C)=[OH+])c1	9.821
trifluoromethyl	CP(C)(=O)c1cccc(C(F)(F)F)c1	CP(C)(=[OH+])c1cccc(C(F)(F)F)c1	9.441
benzyl	CP(C)(=O)c1cccc(Cc2ccccc2)c1	CP(C)(=[OH+])c1cccc(Cc2ccccc2)c1	9.821
dimethylphosphino	CP(C)c1cccc(P(C)(C)=O)c1	CP(C)c1cccc(P(C)(C)=[OH+])c1	9.720
ethyl	CCc1cccc(P(C)(C)=O)c1	CCc1cccc(P(C)(C)=[OH+])c1	9.751
4-cyanophenyl	CP(C)(=O)c1cccc(-c2ccc(C#N)cc2)c1	CP(C)(=[OH+])c1cccc(-c2ccc(C#N)cc2)c1	9.538
methoxycarbonyl	COC(=O)c1cccc(P(C)(C)=O)c1	COC(=O)c1cccc(P(C)(C)=[OH+])c1	9.640
aminomethyl	CP(C)(=O)c1cccc(CN)c1	CP(C)(=[OH+])c1cccc(CN)c1	9.828
4-pyridyl	CP(C)(=O)c1cccc(-c2ccncc2)c1	CP(C)(=[OH+])c1cccc(-c2ccncc2)c1	9.598
ethynyl	C#Cc1cccc(P(C)(C)=O)c1	C#Cc1cccc(P(C)(C)=[OH+])c1	9.619
trimethylsilyl	C[Si](C)(C)c1cccc(P(C)(C)=O)c1	C[Si](C)(C)c1cccc(P(C)(C)=[OH+])c1	9.779
trifluoromethoxy	CP(C)(=O)c1cccc(OC(F)(F)F)c1	CP(C)(=[OH+])c1cccc(OC(F)(F)F)c1	9.502
cyano	CP(C)(=O)c1cccc(C#N)c1	CP(C)(=[OH+])c1cccc(C#N)c1	9.336
methylsulfinyl	CS(=O)c1cccc(P(C)(C)=O)c1	CS(=O)c1cccc(P(C)(C)=[OH+])c1	9.603
chloromethyl	CP(C)(=O)c1cccc(CCl)c1	CP(C)(=[OH+])c1cccc(CCl)c1	9.638
dihydroxyboryl	CP(C)(=O)c1cccc(B(O)O)c1	CP(C)(=[OH+])c1cccc(B(O)O)c1	9.738
cyclobutyl	CP(C)(=O)c1cccc(C2CCC2)c1	CP(C)(=[OH+])c1cccc(C2CCC2)c1	9.773
fluoro	CP(C)(=O)c1cccc(F)c1	CP(C)(=[OH+])c1cccc(F)c1	9.536
2-oxopropyl	CC(=O)Cc1cccc(P(C)(C)=O)c1	CC(=O)Cc1cccc(P(C)(C)=[OH+])c1	9.829
2-furyl	CP(C)(=O)c1cccc(-c2ccco2)c1	CP(C)(=[OH+])c1cccc(-c2ccco2)c1	9.749
2-thienyl	CP(C)(=O)c1cccc(-c2cccs2)c1	CP(C)(=[OH+])c1cccc(-c2cccs2)c1	9.725
phenoxy	CP(C)(=O)c1cccc(Oc2ccccc2)c1	CP(C)(=[OH+])c1cccc(Oc2ccccc2)c1	9.762
vinyl	C=Cc1cccc(P(C)(C)=O)c1	C=Cc1cccc(P(C)(C)=[OH+])c1	9.697
silyl	CP(C)(=O)c1cccc([SiH3])c1	CP(C)(=[OH+])c1cccc([SiH3])c1	9.659
4-chlorophenyl	CP(C)(=O)c1cccc(-c2ccc(Cl)cc2)c1	CP(C)(=[OH+])c1cccc(-c2ccc(Cl)cc2)c1	9.667
hydroxy	CP(C)(=O)c1cccc(O)c1	CP(C)(=[OH+])c1cccc(O)c1	9.674
4-methoxyphenyl	COc1ccc(-c2cccc(P(C)(C)=O)c2)cc1	COc1ccc(-c2cccc(P(C)(C)=[OH+])c2)cc1	9.801
bromo	CP(C)(=O)c1cccc(Br)c1	CP(C)(=[OH+])c1cccc(Br)c1	9.542
methylsulfonyl	CP(C)(=O)c1cccc(S(C)(=O)=O)c1	CP(C)(=[OH+])c1cccc(S(C)(=O)=O)c1	9.450
allyl	C=CCc1cccc(P(C)(C)=O)c1	C=CCc1cccc(P(C)(C)=[OH+])c1	9.759
acetyl	CC(=O)c1cccc(P(C)(C)=O)c1	CC(=O)c1cccc(P(C)(C)=[OH+])c1	9.617
methoxy	COc1cccc(P(C)(C)=O)c1	COc1cccc(P(C)(C)=[OH+])c1	9.739
H	dimethylphosphorylbenzene (CP(C)(=O)c1ccccc1)	CP(C)(=[OH+])c1ccccc1	9.676
carbamoyl	CP(C)(=O)c1cccc(C(N)=O)c1	CP(C)(=[OH+])c1cccc(C(N)=O)c1	9.623
hydroxymethyl	CP(C)(=O)c1cccc(CO)c1	CP(C)(=[OH+])c1cccc(CO)c1	9.800
oxiranyl	CP(C)(=O)c1cccc(C2CO2)c1	CP(C)(=[OH+])c1cccc(C2CO2)c1	9.698